# Calculated isomers (isolated molecules, 298.15 K, ±0.015 eV)

## C8H16Si

isomer,enthalpy above the lowest of these (eV)
C=C[C@H]1CC[C@H]([SiH3])CC1,0.522
C=C(C1CC1)[Si](C)(C)C,0.282
C1CC(C[SiH2]C2CC2)C1,1.493
CC(C)(C)C=C=CC[SiH3],1.509
CCCC#C[Si](C)(C)C,0.000

## C9H9FO2S

isomer,enthalpy above the lowest of these (eV)
CS(=O)(=O)/C=C\c1cccc(F)c1,0.197
CS(=O)(=O)/C=C/c1cccc(F)c1,0.000

## C19H30ClNOS2

isomer,enthalpy above the lowest of these (eV)
CC(C)(C)N(C(=O)[C@@H]1C[C@@]2(Cl)CCC[C@H]12)[C@H]1SCS[C@H]2CCC[C@@H]21,1.052
CC(C)(C)N(C(=O)[C@@H]1C[C@]2(Cl)CCC[C@@H]12)[C@@H]1SCS[C@@H]2CCC[C@@H]12,0.736
CC(C)(C)N(C(=O)[C@@H]1C[C@@]2(Cl)CCC[C@@H]12)[C@H]1SCS[C@@H]2CCC[C@@H]21,0.000